# Electron affinities of radicals, calculated (gas phase, 298.15 K, ±0.6 kcal/mol)

radical	anion	electron affinity (kcal/mol)
CC(C)C[N]CC1CC1	CC(C)C[N-]CC1CC1	20.2
CSc1cccc([O])n1	CSc1cccc([O-])n1	63.3
O=C([CH]C1CCC1)CC(O)C(F)(F)F	O=C([CH-]C1CCC1)CC(O)C(F)(F)F	58.8
O=C([CH]C(O)C(F)(F)F)CC1CCC1	O=C([CH-]C(O)C(F)(F)F)CC1CCC1	63.7
[O]C(CC(=O)CC1CCC1)C(F)(F)F	O=C(CC1CCC1)CC([O-])C(F)(F)F	72.2